## Bonds broken and formed (computed, isolated molecules, 298.15 K, bond dissociation enthalpies in kJ/mol, ±2 kJ/mol)

N#CC1CCOC1 + ClCl -> N#CC1(Cl)CCOC1 + Cl; broken C-H in N#CC1CCOC1 375, Cl-Cl in ClCl 242; formed C-Cl in N#CC1(Cl)CCOC1 292, H-Cl in Cl 431; ΔH 617 - 723 = -106 kJ/mol